Reaction enthalpies from bond strengths, calculated (isolated molecules, 298.15 K, bond dissociation enthalpies in kJ/mol, from a machine-learned potential, ±2 kJ/mol):

C#CC1CCCCC1NC(C)=O + C -> CC(=O)NC1CCCCC1C + C#C: ΔH 32.4 kJ/mol
  broken: C-C in C#CC1CCCCC1NC(C)=O 525.8, C-H in C 438.0
  formed: C-C in CC(=O)NC1CCCCC1C 374.2, C-H in C#C 557.2